**Calculated geometry and vibrations (gas phase, Å, at the energy minimum)**

CCOC(=O)c1nnno1, C4H5N3O3:

Vibrational wavenumbers, cm⁻¹: 32, 73, 107, 110, 224, 254, 274, 347, 402, 504, 651, 696, 725, 807, 821, 857, 893, 965, 1043, 1055, 1081, 1149, 1188, 1257, 1308, 1391, 1410, 1422, 1443, 1496, 1508, 1525, 1575, 1808, 3058, 3076, 3122, 3141, 3151
Zero-point energy: 275 kJ/mol
Entropy at 298.15 K (vibrations below 60 cm^-1 counted as 60): 400.7 J/(mol K)
Rotational constants (GHz): 3.729, 0.751, 0.630

15
CCOC(=O)c1nnno1 C4H5N3O3
H 0.9907 -1.3507 -1.4555
C 1.0320 -0.2742 -1.3030
O 0.2935 0.0406 -0.0975
N -2.1936 0.7216 3.0769
O -2.9228 -0.2731 1.3159
N -1.1360 0.6387 2.1962
H 2.9001 -0.2615 -0.2462
C -1.6450 0.0348 1.1700
O -1.5486 -0.9045 -0.9993
H 3.0289 0.0182 -1.9866
H 2.4373 1.3020 -0.9266
C -0.9724 -0.3388 -0.1116
H 0.5337 0.2087 -2.1412
C 2.4357 0.2284 -1.0987
N -3.2336 0.2099 2.6072

COC(=O)c1cc(/C=N/O)ccc1CO, C10H11NO4:

Vibrational wavenumbers, cm⁻¹: 45, 56, 90, 96, 115, 151, 161, 175, 178, 222, 275, 303, 317, 357, 388, 412, 417, 432, 474, 530, 572, 584, 646, 702, 743, 798, 822, 836, 869, 925, 939, 967, 972, 998, 1000, 1019, 1077, 1114, 1170, 1186, 1212, 1221, 1232, 1240, 1289, 1317, 1324, 1348, 1390, 1422, 1443, 1461, 1482, 1497, 1508, 1508, 1542, 1612, 1657, 1681, 1756, 3036, 3069, 3104, 3124, 3153, 3184, 3184, 3205, 3210, 3772, 3841
Zero-point energy: 533 kJ/mol
Entropy at 298.15 K (vibrations below 60 cm^-1 counted as 60): 502.8 J/(mol K)
Rotational constants (GHz): 0.932, 0.338, 0.254

26
COC(=O)c1cc(/C=N/O)ccc1CO C10H11NO4
C 0.2467 2.3981 -2.1061
H -0.0051 -3.3532 0.9613
H -2.5810 -1.2401 -1.5754
H 1.1150 2.9173 -1.7075
H -1.7323 -2.1776 1.6948
O 1.4941 0.1908 2.1363
O 0.2846 3.9986 -3.6088
C -1.7322 -0.6770 -1.2114
C 2.2749 -0.1781 3.2801
H 2.7904 0.7265 3.5796
H -1.8379 0.7773 -2.7876
C -1.3218 0.4545 -1.8951
H 1.6287 -0.5363 4.0765
C 0.7740 -0.8059 1.6091
H -0.2431 4.2347 -4.3749
N -0.3463 2.8420 -3.1461
H -2.5759 -2.6063 0.2055
C 0.0160 -0.3816 0.4033
O -0.7843 -3.4984 0.4133
O 0.7703 -1.9215 2.0832
C 0.4252 0.7659 -0.2795
H 1.2690 1.3272 0.0952
C -1.6014 -2.3662 0.6267
C -1.0817 -1.1239 -0.0590
H 2.9836 -0.9582 3.0163
C -0.2296 1.1916 -1.4299

COC(=O)c1cc(/C=N\O)ccc1CO, C10H11NO4:

Vibrational wavenumbers, cm⁻¹: 28, 44, 83, 105, 118, 154, 167, 193, 202, 222, 269, 302, 331, 375, 409, 434, 442, 466, 506, 543, 585, 618, 671, 714, 770, 801, 821, 847, 866, 907, 910, 947, 957, 973, 999, 1016, 1078, 1117, 1179, 1186, 1209, 1219, 1230, 1239, 1322, 1326, 1336, 1363, 1388, 1392, 1441, 1446, 1480, 1497, 1507, 1508, 1539, 1610, 1653, 1693, 1757, 3036, 3069, 3104, 3153, 3166, 3184, 3184, 3205, 3265, 3772, 3840
Zero-point energy: 535 kJ/mol
Entropy at 298.15 K (vibrations below 60 cm^-1 counted as 60): 497.0 J/(mol K)
Rotational constants (GHz): 0.954, 0.362, 0.268

26
COC(=O)c1cc(/C=N\O)ccc1CO C10H11NO4
H 1.3994 -2.8700 -1.5807
H -0.6108 1.6773 0.7682
C -1.9556 -0.9946 -0.8044
H 3.1931 1.9653 2.2613
H 2.6697 3.5011 1.5121
O 2.8133 -0.0575 0.7150
C 2.9071 2.4587 1.3366
H 2.6340 -2.0172 0.7606
C 1.6849 -2.0776 -0.8913
C 1.7892 0.5696 0.5495
H -0.8297 -2.6534 -1.5343
O 2.1979 -2.7153 0.2598
C 0.4631 -1.2355 -0.6053
C -1.9132 0.2411 -0.1482
C -0.6686 0.7227 0.2654
N -4.3178 0.9853 -0.0737
C -3.0624 1.0998 0.1555
H -2.8951 -1.3971 -1.1394
C -0.7810 -1.7014 -1.0229
O -4.6544 -0.1917 -0.7454
H -2.8350 2.0218 0.6773
O 1.7049 1.8778 0.8156
H 2.4536 -1.4697 -1.3740
C 0.5063 0.0060 0.0534
H -5.6069 -0.1080 -0.8264
H 3.7139 2.3625 0.6156